Conformers, computed (isolated molecules, atoms numbered as in the SMILES, hydrogens last, ±0.004 eV)

COC(=O)/C=C/[C@H](C=O)P(C)C:

conformer,shape,energy above the lowest (eV)
1,C1-O2-C3-O4 0°; O2-C3-C5-C6 -175°; C5-C6-C7-C8 -144°; C6-C7-C8-O9 -22°; C6-C7-P10-C11 -61°,0.000
2,C1-O2-C3-O4 1°; O2-C3-C5-C6 4°; C5-C6-C7-C8 -144°; C6-C7-C8-O9 -22°; C6-C7-P10-C11 -60°,0.012
3,C1-O2-C3-O4 0°; O2-C3-C5-C6 -178°; C5-C6-C7-C8 -151°; C6-C7-C8-O9 -30°; C6-C7-P10-C11 60°,0.043
4,C1-O2-C3-O4 1°; O2-C3-C5-C6 179°; C5-C6-C7-C8 31°; C6-C7-C8-O9 -26°; C6-C7-P10-C11 55°,0.044
5,C1-O2-C3-O4 1°; O2-C3-C5-C6 3°; C5-C6-C7-C8 -149°; C6-C7-C8-O9 -31°; C6-C7-P10-C11 162°,0.060

COC(=O)/C=C/[C@H](C=O)c1ccc([N+](=O)[O-])cc1:

conformer,shape,energy above the lowest (eV)
1,C1-O2-C3-O4 0°; O2-C3-C5-C6 -178°; C5-C6-C7-C8 -126°; C6-C7-C8-O9 -13°; C6-C7-C10-C11 66°,0.000
2,C1-O2-C3-O4 -1°; O2-C3-C5-C6 -177°; C5-C6-C7-C8 -124°; C6-C7-C8-O9 -7°; C6-C7-C10-C11 -109°,0.001
3,C1-O2-C3-O4 -1°; O2-C3-C5-C6 -4°; C5-C6-C7-C8 133°; C6-C7-C8-O9 -3°; C6-C7-C10-C11 -107°,0.009
4,C1-O2-C3-O4 0°; O2-C3-C5-C6 1°; C5-C6-C7-C8 -126°; C6-C7-C8-O9 -11°; C6-C7-C10-C11 -108°,0.015
5,C1-O2-C3-O4 0°; O2-C3-C5-C6 -179°; C5-C6-C7-C8 129°; C6-C7-C8-O9 101°; C6-C7-C10-C11 -119°,0.023

COC(=O)/C=C\[C@H](C=O)c1ccc([N+](=O)[O-])cc1:

conformer,shape,energy above the lowest (eV)
1,C1-O2-C3-O4 0°; O2-C3-C5-C6 177°; C5-C6-C7-C8 -147°; C6-C7-C8-O9 -6°; C6-C7-C10-C11 -108°,0.000
2,C1-O2-C3-O4 0°; O2-C3-C5-C6 173°; C5-C6-C7-C8 -144°; C6-C7-C8-O9 -5°; C6-C7-C10-C11 73°,0.000
3,C1-O2-C3-O4 0°; O2-C3-C5-C6 180°; C5-C6-C7-C8 -152°; C6-C7-C8-O9 -10°; C6-C7-C10-C11 66°,0.002
4,C1-O2-C3-O4 1°; O2-C3-C5-C6 -178°; C5-C6-C7-C8 -66°; C6-C7-C8-O9 -30°; C6-C7-C10-C11 -122°,0.051

COC(=O)/C=C/[C@H](F)C=O:

conformer,shape,energy above the lowest (eV)
1,C1-O2-C3-O4 0°; O2-C3-C5-C6 180°; C5-C6-C7-F8 2°; C6-C7-C9-O10 -73°,0.000
2,C1-O2-C3-O4 0°; O2-C3-C5-C6 1°; C5-C6-C7-F8 1°; C6-C7-C9-O10 -70°,0.025
3,C1-O2-C3-O4 0°; O2-C3-C5-C6 -179°; C5-C6-C7-F8 -137°; C6-C7-C9-O10 -76°,0.059
4,C1-O2-C3-O4 0°; O2-C3-C5-C6 179°; C5-C6-C7-F8 150°; C6-C7-C9-O10 -76°,0.060
5,C1-O2-C3-O4 1°; O2-C3-C5-C6 1°; C5-C6-C7-F8 -135°; C6-C7-C9-O10 -75°,0.086

COC(=O)/C=C\[C@H](F)C=O:

conformer,shape,energy above the lowest (eV)
1,C1-O2-C3-O4 -1°; O2-C3-C5-C6 -176°; C5-C6-C7-F8 -163°; C6-C7-C9-O10 -28°,0.000
2,C1-O2-C3-O4 -2°; O2-C3-C5-C6 -179°; C5-C6-C7-F8 -161°; C6-C7-C9-O10 -29°,0.001
3,C1-O2-C3-O4 4°; O2-C3-C5-C6 19°; C5-C6-C7-F8 -167°; C6-C7-C9-O10 -41°,0.073
4,C1-O2-C3-O4 0°; O2-C3-C5-C6 -172°; C5-C6-C7-F8 64°; C6-C7-C9-O10 -50°,0.098

COC(=O)/C=C/[C@H](N)C=O:

conformer,shape,energy above the lowest (eV)
1,C1-O2-C3-O4 0°; O2-C3-C5-C6 -180°; C5-C6-C7-N8 -5°; C6-C7-N8-H17 -70°; C6-C7-C9-O10 127°,0.000
2,C1-O2-C3-O4 0°; O2-C3-C5-C6 -179°; C5-C6-C7-N8 -137°; C6-C7-N8-H17 89°; C6-C7-C9-O10 135°,0.028
3,C1-O2-C3-O4 0°; O2-C3-C5-C6 1°; C5-C6-C7-N8 -5°; C6-C7-N8-H17 175°; C6-C7-C9-O10 126°,0.037
4,C1-O2-C3-O4 0°; O2-C3-C5-C6 179°; C5-C6-C7-N8 13°; C6-C7-N8-H17 173°; C6-C7-C9-O10 -100°,0.044
5,C1-O2-C3-O4 0°; O2-C3-C5-C6 -179°; C5-C6-C7-N8 -138°; C6-C7-N8-H17 -169°; C6-C7-C9-O10 123°,0.055